# Vibrations, computed (isolated molecules, harmonic)

## C#CC/C(=N\C)C(C)(C)C, C9H15N

Harmonic vibrations (cm^-1): 47, 63, 91, 128, 187, 218, 237, 262, 284, 293, 320, 329, 355, 372, 387, 427, 483, 551, 644, 650, 655, 781, 854, 919, 949, 958, 962, 965, 1028, 1045, 1056, 1096, 1127, 1167, 1233, 1244, 1266, 1306, 1346, 1400, 1404, 1430, 1433, 1475, 1483, 1487, 1490, 1499, 1507, 1514, 1522, 1524, 1710, 2174, 3015, 3030, 3033, 3040, 3059, 3083, 3104, 3108, 3110, 3113, 3116, 3118, 3133, 3136, 3464
Zero-point energy: 574.2 kJ/mol
Entropy at 298.15 K (vibrations below 60 cm^-1 counted as 60): 448.9 J/(mol K)
Rotational constants (GHz): 1.711, 1.045, 0.818

## C#CC/C(=N/C)[Si](C)(C)C, C8H15NSi

Harmonic vibrations (cm^-1): 38, 69, 87, 99, 126, 145, 154, 186, 192, 207, 211, 241, 250, 281, 306, 343, 410, 480, 529, 633, 639, 652, 664, 688, 702, 709, 774, 782, 866, 868, 873, 909, 947, 1050, 1095, 1117, 1178, 1237, 1288, 1291, 1297, 1304, 1437, 1456, 1461, 1462, 1467, 1469, 1472, 1480, 1488, 1513, 1663, 2170, 3024, 3027, 3028, 3028, 3042, 3099, 3102, 3104, 3105, 3111, 3114, 3120, 3125, 3127, 3462
Zero-point energy: 544.7 kJ/mol
Entropy at 298.15 K (vibrations below 60 cm^-1 counted as 60): 494.1 J/(mol K)
Rotational constants (GHz): 1.275, 0.955, 0.720

## C#CC/C(=N/C)c1ccco1, C9H9NO

Harmonic vibrations (cm^-1): 42, 56, 92, 181, 196, 239, 270, 287, 331, 368, 433, 540, 576, 608, 639, 641, 657, 754, 764, 837, 890, 900, 908, 935, 957, 1043, 1063, 1083, 1105, 1120, 1184, 1193, 1221, 1263, 1307, 1330, 1418, 1434, 1467, 1497, 1516, 1525, 1612, 1692, 2178, 3011, 3062, 3079, 3126, 3128, 3265, 3287, 3294, 3466
Zero-point energy: 413.1 kJ/mol
Entropy at 298.15 K (vibrations below 60 cm^-1 counted as 60): 421.6 J/(mol K)
Rotational constants (GHz): 1.305, 1.111, 0.688

## C#CC/C(C#CC)=N/C, C8H9N

Harmonic vibrations (cm^-1): 13, 40, 72, 92, 112, 161, 261, 272, 291, 326, 348, 443, 454, 593, 611, 642, 658, 734, 923, 956, 1020, 1052, 1057, 1074, 1125, 1171, 1216, 1295, 1329, 1418, 1438, 1466, 1489, 1490, 1496, 1501, 1681, 2180, 2294, 3024, 3049, 3051, 3106, 3115, 3118, 3126, 3130, 3466
Zero-point energy: 376.7 kJ/mol
Entropy at 298.15 K (vibrations below 60 cm^-1 counted as 60): 434.7 J/(mol K)
Rotational constants (GHz): 1.563, 1.299, 0.772

## C#CC/C(CC(C)=O)=N\C, C8H11NO

Harmonic vibrations (cm^-1): 31, 48, 56, 65, 106, 147, 166, 267, 285, 305, 362, 410, 419, 494, 549, 564, 647, 657, 712, 790, 840, 913, 939, 966, 997, 1046, 1080, 1107, 1130, 1172, 1205, 1246, 1287, 1301, 1343, 1397, 1436, 1471, 1480, 1482, 1484, 1497, 1528, 1718, 1769, 2176, 3022, 3042, 3059, 3071, 3092, 3109, 3112, 3134, 3145, 3166, 3464
Zero-point energy: 451.6 kJ/mol
Entropy at 298.15 K (vibrations below 60 cm^-1 counted as 60): 454.2 J/(mol K)
Rotational constants (GHz): 1.892, 0.887, 0.680